## Vibrations (computed, gas phase, harmonic)

### CC(=O)C/C=C\[C@H](C=O)c1ccc([N+](=O)[O-])cc1, C13H13NO4

Frequencies (harmonic, cm-1): 18, 31, 40, 50, 56, 67, 85, 108, 123, 149, 175, 192, 237, 260, 324, 337, 371, 412, 419, 470, 514, 524, 529, 539, 605, 639, 667, 688, 708, 758, 772, 813, 825, 857, 868, 877, 889, 921, 972, 990, 991, 1004, 1016, 1036, 1050, 1064, 1121, 1130, 1133, 1187, 1203, 1212, 1253, 1259, 1270, 1309, 1318, 1342, 1348, 1386, 1397, 1407, 1434, 1453, 1471, 1484, 1494, 1533, 1585, 1646, 1654, 1702, 1766, 1776, 2936, 3043, 3063, 3066, 3114, 3123, 3164, 3166, 3180, 3184, 3202, 3234, 3235
Zero-point energy: 628.2 kJ/mol
Entropy at 298.15 K (vibrations below 60 cm^-1 counted as 60): 572.6 J/(mol K)
Rotational constants (GHz): 0.624, 0.238, 0.189

### CC(=O)N[C@H](C=O)/C=C/C1CC1, C9H13NO2

Frequencies (harmonic, cm-1): 30, 35, 54, 74, 77, 112, 135, 160, 184, 261, 308, 337, 382, 439, 480, 500, 562, 640, 649, 713, 782, 819, 826, 855, 874, 928, 983, 987, 1003, 1024, 1051, 1054, 1062, 1082, 1108, 1132, 1138, 1192, 1204, 1228, 1244, 1262, 1322, 1335, 1370, 1406, 1407, 1414, 1473, 1481, 1493, 1516, 1536, 1714, 1742, 1775, 2976, 3036, 3058, 3141, 3142, 3148, 3150, 3154, 3159, 3160, 3236, 3249, 3615
Zero-point energy: 545.4 kJ/mol
Entropy at 298.15 K (vibrations below 60 cm^-1 counted as 60): 486.9 J/(mol K)
Rotational constants (GHz): 1.165, 0.555, 0.418

### CC(=O)N[C@H](C=O)/C=C/CC(=O)O, C8H11NO4

Frequencies (harmonic, cm-1): 20, 33, 48, 53, 69, 76, 93, 134, 161, 231, 257, 277, 301, 380, 437, 479, 500, 518, 538, 630, 632, 657, 671, 713, 804, 860, 900, 953, 981, 987, 1006, 1050, 1062, 1096, 1129, 1159, 1198, 1213, 1249, 1274, 1303, 1327, 1334, 1373, 1405, 1406, 1421, 1459, 1476, 1496, 1533, 1728, 1748, 1776, 1820, 2981, 3031, 3050, 3053, 3098, 3127, 3145, 3168, 3170, 3610, 3772
Zero-point energy: 494.3 kJ/mol
Entropy at 298.15 K (vibrations below 60 cm^-1 counted as 60): 515.3 J/(mol K)
Rotational constants (GHz): 1.308, 0.334, 0.282

### CC(=O)N[C@H](C=O)/C=C\CC(=O)O, C8H11NO4

Frequencies (harmonic, cm-1): 41, 62, 67, 87, 91, 100, 144, 164, 174, 197, 260, 307, 390, 407, 443, 508, 528, 533, 612, 650, 656, 725, 742, 769, 803, 863, 915, 952, 994, 1002, 1012, 1019, 1050, 1066, 1110, 1183, 1185, 1254, 1270, 1290, 1299, 1327, 1352, 1388, 1406, 1412, 1434, 1476, 1480, 1492, 1556, 1703, 1714, 1777, 1830, 2985, 3062, 3064, 3077, 3134, 3148, 3149, 3155, 3169, 3567, 3608
Zero-point energy: 498.8 kJ/mol
Entropy at 298.15 K (vibrations below 60 cm^-1 counted as 60): 494.1 J/(mol K)
Rotational constants (GHz): 1.156, 0.502, 0.369

### CC(=O)N[C@H](C=O)/C=C/Cc1ccccc1, C13H15NO2

Frequencies (harmonic, cm-1): 18, 28, 34, 47, 52, 71, 85, 153, 173, 184, 214, 221, 282, 337, 368, 394, 411, 449, 499, 511, 579, 629, 632, 636, 672, 710, 715, 770, 774, 814, 861, 885, 932, 952, 959, 988, 988, 1002, 1006, 1015, 1020, 1043, 1052, 1059, 1062, 1100, 1172, 1198, 1205, 1218, 1234, 1247, 1274, 1291, 1333, 1334, 1362, 1366, 1373, 1407, 1415, 1480, 1483, 1488, 1494, 1534, 1540, 1633, 1655, 1724, 1749, 1779, 2970, 3009, 3027, 3058, 3063, 3140, 3154, 3156, 3160, 3170, 3173, 3186, 3196, 3207, 3611
Zero-point energy: 667.8 kJ/mol
Entropy at 298.15 K (vibrations below 60 cm^-1 counted as 60): 543.2 J/(mol K)
Rotational constants (GHz): 0.969, 0.249, 0.222

### CC(=O)N[C@H](C=O)/C=C\Cc1ccccc1, C13H15NO2

Frequencies (harmonic, cm-1): 23, 30, 42, 43, 64, 82, 94, 122, 142, 185, 221, 274, 310, 330, 398, 404, 412, 482, 495, 503, 525, 604, 628, 643, 662, 715, 723, 744, 764, 844, 858, 867, 929, 938, 989, 994, 996, 1004, 1011, 1014, 1018, 1050, 1051, 1062, 1095, 1118, 1172, 1187, 1202, 1210, 1231, 1249, 1269, 1293, 1329, 1334, 1350, 1369, 1405, 1408, 1432, 1473, 1481, 1489, 1492, 1534, 1542, 1633, 1653, 1701, 1733, 1775, 2975, 3035, 3060, 3062, 3102, 3141, 3147, 3149, 3162, 3165, 3178, 3186, 3194, 3205, 3617
Zero-point energy: 668.9 kJ/mol
Entropy at 298.15 K (vibrations below 60 cm^-1 counted as 60): 541.0 J/(mol K)
Rotational constants (GHz): 0.971, 0.269, 0.218